Computed positions (Å), a molecule relaxed and distorted. Atoms in the order of the SMILES, hydrogens last

CC#C[C@@H](Cl)CCc1ccc(C#N)cc1

Relaxed:
27
positions
C 5.137 -1.018 0.471
C 3.814 -0.600 0.021
C 2.724 -0.242 -0.352
C 1.396 0.139 -0.800
Cl 1.527 1.329 -2.155
C 0.579 -1.068 -1.243
C -0.853 -0.733 -1.661
C -1.628 -0.056 -0.564
C -2.090 -0.791 0.531
C -2.770 -0.174 1.570
C -2.997 1.203 1.524
C -3.698 1.849 2.594
N -4.266 2.368 3.460
C -2.543 1.950 0.437
C -1.863 1.319 -0.596
H 5.308 -0.708 1.501
H 5.907 -0.571 -0.153
H 5.237 -2.101 0.418
H 0.874 0.681 -0.012
H 0.566 -1.762 -0.398
H 1.104 -1.561 -2.062
H -0.835 -0.097 -2.544
H -1.351 -1.663 -1.939
H -1.920 -1.860 0.568
H -3.128 -0.747 2.412
H -2.723 3.015 0.407
H -1.503 1.898 -1.436

0.455 eV higher:
27
positions
C 5.137 -1.018 0.471
C 3.814 -0.600 0.021
C 2.724 -0.242 -0.352
C 1.396 0.139 -0.800
Cl 1.527 1.329 -2.155
C 0.579 -1.068 -1.243
C -0.853 -0.733 -1.661
C -1.647 0.054 -0.567
C -2.090 -0.791 0.531
C -2.770 -0.174 1.570
C -2.997 1.203 1.524
C -3.698 1.849 2.594
N -4.266 2.368 3.460
C -2.543 1.950 0.437
C -1.863 1.319 -0.596
H 5.308 -0.708 1.501
H 5.907 -0.571 -0.153
H 5.237 -2.101 0.418
H 0.874 0.681 -0.012
H 0.566 -1.762 -0.398
H 1.104 -1.561 -2.062
H -0.835 -0.097 -2.544
H -1.351 -1.663 -1.939
H -1.920 -1.860 0.568
H -3.128 -0.747 2.412
H -2.723 3.015 0.407
H -1.503 1.898 -1.436